Computed conformers (isolated molecules, atoms numbered as in the SMILES, hydrogens last, ±0.4 kJ/mol):

O=[N+]([O-])[C@@H]1N[C@@H](O)C[C@H](NO)C[C@H]1OC(F)(F)F:

conformer,shape,energy above the lowest (kJ/mol)
1,O1-N2-C4-N5 -16°; N5-C6-O7-H22 47°; C8-C9-N10-O11 -176°; C9-N10-O11-H27 -124°; C12-C13-O14-C15 -125°,0.0
2,O1-N2-C4-N5 -110°; N5-C6-O7-H22 -54°; C8-C9-N10-O11 72°; C9-N10-O11-H27 -128°; C12-C13-O14-C15 -103°,5.1
3,O1-N2-C4-N5 -108°; N5-C6-O7-H22 -53°; C8-C9-N10-O11 -55°; C9-N10-O11-H27 -128°; C12-C13-O14-C15 -100°,5.5
4,O1-N2-C4-N5 134°; N5-C6-O7-H22 82°; C8-C9-N10-O11 -77°; C9-N10-O11-H27 129°; C12-C13-O14-C15 -69°,7.7
5,O1-N2-C4-N5 59°; N5-C6-O7-H22 -52°; C8-C9-N10-O11 -50°; C9-N10-O11-H27 -128°; C12-C13-O14-C15 -90°,11.9

O=[N+]([O-])[C@@H]1N[C@@]2(/C=N/O)CC[C@@H]2S1:

conformer,shape,energy above the lowest (kJ/mol)
1,O1-N2-C4-N5 153°; N5-C6-C7-N8 14°; C7-N8-O9-H17 177°; hydrogen bond N5-H···O3 2.19 Å,0.0
2,O1-N2-C4-N5 11°; N5-C6-C7-N8 140°; C7-N8-O9-H17 178°,9.3

O=[N+]([O-])[C@@H]1N[C@@]2(/C=N\O)CC[C@H]2S1:

conformer,shape,energy above the lowest (kJ/mol)
1,O1-N2-C4-N5 17°; N5-C6-C7-N8 65°; C7-N8-O9-H17 -180°,0.0
2,O1-N2-C4-N5 1°; N5-C6-C7-N8 -175°; C7-N8-O9-H17 179°,4.6
3,O1-N2-C4-N5 45°; N5-C6-C7-N8 -178°; C7-N8-O9-H17 179°,5.5
4,O1-N2-C4-N5 27°; N5-C6-C7-N8 -176°; C7-N8-O9-H17 -180°,8.6

O=[N+]([O-])[C@@H]1NC[C@@H](CO/C=N/O)CCS1:

conformer,shape,energy above the lowest (kJ/mol)
1,O1-N2-C4-N5 -141°; C6-C7-C8-O9 61°; C7-C8-O9-C10 -180°; C8-O9-C10-N11 0°; C10-N11-O12-H24 -180°,0.0
2,O1-N2-C4-N5 41°; C6-C7-C8-O9 -174°; C7-C8-O9-C10 -179°; C8-O9-C10-N11 0°; C10-N11-O12-H24 -180°,1.2
3,O1-N2-C4-N5 -141°; C6-C7-C8-O9 -63°; C7-C8-O9-C10 -81°; C8-O9-C10-N11 1°; C10-N11-O12-H24 -179°,1.4
4,O1-N2-C4-N5 41°; C6-C7-C8-O9 -180°; C7-C8-O9-C10 80°; C8-O9-C10-N11 -1°; C10-N11-O12-H24 179°,2.8
5,O1-N2-C4-N5 41°; C6-C7-C8-O9 59°; C7-C8-O9-C10 107°; C8-O9-C10-N11 -3°; C10-N11-O12-H24 -179°,7.3

O=[N+]([O-])[C@@H]1NC[C@@H](CO/C=N\O)CCS1:

conformer,shape,energy above the lowest (kJ/mol)
1,O1-N2-C4-N5 169°; C6-C7-C8-O9 -52°; C7-C8-O9-C10 -178°; C8-O9-C10-N11 -173°; C10-N11-O12-H24 -179°,0.0
2,O1-N2-C4-N5 -13°; C6-C7-C8-O9 -173°; C7-C8-O9-C10 -114°; C8-O9-C10-N11 170°; C10-N11-O12-H24 180°,5.4
3,O1-N2-C4-N5 100°; C6-C7-C8-O9 -177°; C7-C8-O9-C10 -177°; C8-O9-C10-N11 178°; C10-N11-O12-H24 -180°,14.2

O=[N+]([O-])[C@@H]1NC[C@H](CO/C=N/O)CCS1:

conformer,shape,energy above the lowest (kJ/mol)
1,O1-N2-C4-N5 -13°; C6-C7-C8-O9 64°; C7-C8-O9-C10 179°; C8-O9-C10-N11 0°; C10-N11-O12-H24 -179°,0.0
2,O1-N2-C4-N5 40°; C6-C7-C8-O9 166°; C7-C8-O9-C10 179°; C8-O9-C10-N11 0°; C10-N11-O12-H24 179°,6.8
3,O1-N2-C4-N5 -140°; C6-C7-C8-O9 -66°; C7-C8-O9-C10 -103°; C8-O9-C10-N11 4°; C10-N11-O12-H24 179°,9.9
4,O1-N2-C4-N5 42°; C6-C7-C8-O9 58°; C7-C8-O9-C10 179°; C8-O9-C10-N11 0°; C10-N11-O12-H24 179°,12.7